Bond dissociation enthalpies of O=S(=O)(Cc1ccccc1)NCS (calculated, isolated molecules, 298.15 K, from a machine-learned potential, ±0.02 eV)

bond,radicals formed,bond dissociation enthalpy (eV)
C-H,O=S(=O)(Cc1[c]cccc1)NCS + [H] (hydrogen atom),4.909
C-H,O=S(=O)(Cc1cc[c]cc1)NCS + [H] (hydrogen atom),4.904
C-H,O=S(=O)(Cc1c[c]ccc1)NCS + [H] (hydrogen atom),4.898
C-C,[CH2]S(=O)(=O)NCS + [c]1ccccc1 (phenyl radical),4.644
N-H,O=S(=O)(Cc1ccccc1)[N]CS + [H] (hydrogen atom),4.393
C-H,O=S(=O)([CH]c1ccccc1)NCS + [H] (hydrogen atom),4.029
C-H,O=S(=O)(Cc1ccccc1)N[CH]S + [H] (hydrogen atom),4.020
S-H,O=S(=O)(Cc1ccccc1)NC[S] + [H] (hydrogen atom),3.849
C-N,[NH]S(=O)(=O)Cc1ccccc1 + [CH2]S,3.659
N-S,O=[S](=O)Cc1ccccc1 + [NH]CS,3.272
C-S,[CH2]NS(=O)(=O)Cc1ccccc1 + [SH] (sulfanyl radical),3.132
C-S,O=[S](=O)NCS + [CH2]c1ccccc1 (benzyl radical),2.844